**Conformers, computed (isolated molecules, atoms numbered as in the SMILES, hydrogens last, ±0.4 kJ/mol)**

C=CCNC(=O)[C@@H](N)[N+](=O)[O-]:

conformer: shape | relative energy (kJ/mol)
1: C1-C2-C3-N4 120°; C2-C3-N4-C5 140°; C3-N4-C5-O6 -6°; N4-C5-C7-N8 161°; C5-C7-N8-H19 163° | 0.00
2: C1-C2-C3-N4 -7°; C2-C3-N4-C5 133°; C3-N4-C5-O6 -6°; N4-C5-C7-N8 163°; C5-C7-N8-H19 162° | 1.48
3: C1-C2-C3-N4 -119°; C2-C3-N4-C5 -118°; C3-N4-C5-O6 -2°; N4-C5-C7-N8 25°; C5-C7-N8-H19 -168° | 4.83
4: C1-C2-C3-N4 -8°; C2-C3-N4-C5 96°; C3-N4-C5-O6 4°; N4-C5-C7-N8 26°; C5-C7-N8-H19 -167° | 5.07
5: C1-C2-C3-N4 4°; C2-C3-N4-C5 -107°; C3-N4-C5-O6 -3°; N4-C5-C7-N8 24°; C5-C7-N8-H19 -168° | 5.46

C=CCNC(=O)[C@@H](N)c1ccccc1:

1: C1-C2-C3-N4 -7°; C2-C3-N4-C5 96°; C3-N4-C5-O6 8°; N4-C5-C7-N8 -25°; C5-C7-N8-H22 -70° | 0.00
2: C1-C2-C3-N4 5°; C2-C3-N4-C5 -123°; C3-N4-C5-O6 1°; N4-C5-C7-N8 -26°; C5-C7-N8-H22 -73° | 3.45
3: C1-C2-C3-N4 -122°; C2-C3-N4-C5 -92°; C3-N4-C5-O6 -7°; N4-C5-C7-N8 8°; C5-C7-N8-H22 86° | 8.38
4: C1-C2-C3-N4 -4°; C2-C3-N4-C5 111°; C3-N4-C5-O6 0°; N4-C5-C7-N8 12°; C5-C7-N8-H22 -155°; hydrogen bond N4-H···N8 2.11 Å | 8.56
5: C1-C2-C3-N4 122°; C2-C3-N4-C5 106°; C3-N4-C5-O6 0°; N4-C5-C7-N8 150°; C5-C7-N8-H22 34° | 9.70

C=CCNC(=O)CN:

1: C1-C2-C3-N4 122°; C2-C3-N4-C5 95°; C3-N4-C5-O6 5°; N4-C5-C7-N8 -12°; C5-C7-N8-H17 -86° | 0.00
2: C1-C2-C3-N4 120°; C2-C3-N4-C5 105°; C3-N4-C5-O6 4°; N4-C5-C7-N8 -12°; C5-C7-N8-H17 -87° | 0.01
3: C1-C2-C3-N4 -5°; C2-C3-N4-C5 103°; C3-N4-C5-O6 5°; N4-C5-C7-N8 -11°; C5-C7-N8-H17 -87° | 0.26
4: C1-C2-C3-N4 121°; C2-C3-N4-C5 92°; C3-N4-C5-O6 4°; N4-C5-C7-N8 162°; C5-C7-N8-H17 -67° | 7.95
5: C1-C2-C3-N4 120°; C2-C3-N4-C5 97°; C3-N4-C5-O6 6°; N4-C5-C7-N8 -178°; C5-C7-N8-H17 -55° | 8.02

18
C=CCNC(=O)CN conformer 1, 0.00 kJ/mol
C 1.176 1.341 -2.810
C 0.492 0.429 -2.123
C 1.074 -0.370 -0.997
N 0.340 -0.185 0.239
C -0.631 -1.040 0.625
O -0.919 -2.067 0.032
C -1.381 -0.631 1.883
N -0.745 0.469 2.602
H 2.212 1.552 -2.580
H 0.725 1.894 -3.622
H -0.546 0.226 -2.360
H 2.116 -0.093 -0.841
H 1.027 -1.434 -1.225
H 0.405 0.675 0.760
H -1.520 -1.541 2.470
H -2.370 -0.312 1.553
H -0.034 0.122 3.231
H -1.420 0.964 3.165

18
C=CCNC(=O)CN conformer 2, 0.01 kJ/mol
C 1.070 -2.314 -2.155
C 0.664 -1.082 -1.851
C -0.613 -0.784 -1.126
N -0.377 -0.076 0.115
C -0.635 1.241 0.255
O -1.146 1.941 -0.604
C -0.223 1.833 1.594
N 0.123 0.822 2.590
H 0.478 -3.179 -1.883
H 1.993 -2.490 -2.686
H 1.267 -0.224 -2.124
H -1.151 -1.711 -0.925
H -1.250 -0.136 -1.726
H 0.122 -0.511 0.875
H -1.024 2.511 1.892
H 0.655 2.447 1.395
H -0.702 0.510 3.082
H 0.751 1.203 3.282

18
C=CCNC(=O)CN conformer 3, 0.26 kJ/mol
C 1.416 1.494 1.550
C 0.822 0.531 2.248
C -0.132 -0.486 1.690
N -0.461 -0.283 0.302
C 0.074 -1.038 -0.681
O 0.808 -1.994 -0.499
C -0.296 -0.600 -2.092
N -1.371 0.389 -2.126
H 1.243 1.609 0.488
H 2.098 2.184 2.023
H 1.022 0.437 3.310
H 0.306 -1.481 1.767
H -1.048 -0.487 2.284
H -0.998 0.515 0.002
H -0.497 -1.511 -2.658
H 0.606 -0.157 -2.514
H -2.273 -0.066 -2.129
H -1.318 0.944 -2.967

18
C=CCNC(=O)CN conformer 4, 7.95 kJ/mol
C -2.100 -1.696 -2.072
C -0.977 -1.156 -1.603
C -0.817 0.305 -1.314
N -0.470 0.554 0.074
C 0.822 0.652 0.481
O 1.765 0.608 -0.289
C 1.014 0.889 1.976
N 2.345 0.593 2.462
H -2.971 -1.087 -2.274
H -2.177 -2.754 -2.274
H -0.110 -1.775 -1.403
H -0.006 0.722 -1.910
H -1.735 0.841 -1.553
H -1.181 0.437 0.773
H 0.282 0.311 2.542
H 0.792 1.942 2.162
H 2.513 -0.402 2.394
H 3.013 1.017 1.830